# Electron affinities of radicals, computed (isolated molecules, 298.15 K, from a machine-learned potential, ±0.4 kcal/mol)

radical: anion, electron affinity (kcal/mol)
[C]#CCCOCOC: [C-]#CCCOCOC, 69.4
[C]#CCOCBr: [C-]#CCOCBr, 81.3